## Conformers, computed (gas phase, atoms numbered as in the SMILES, hydrogens last, ±0.004 eV)

### Cc1cccc2cc(Cc3ccccc3)[nH]c12

conformer: shape | relative energy (eV)
- 1: C7-C8-C9-C10 -132°; C8-C9-C10-C11 51° | 0.000
- 2: C7-C8-C9-C10 -127°; C8-C9-C10-C11 -113° | 0.003
- 3: C7-C8-C9-C10 0°; C8-C9-C10-C11 -85° | 0.043
- 4: C7-C8-C9-C10 174°; C8-C9-C10-C11 -82° | 0.084

### FC(F)(F)c1cc2cccc(C3CC3)c2[nH]1

- 1: F1-C2-C5-C6 178°; C10-C11-C12-C13 -44° | 0.000
- 2: F1-C2-C5-C6 -180°; C10-C11-C12-C13 -143° | 0.076

### Fc1cccc2cc(Cc3ccccc3)[nH]c12

- 1: C7-C8-C9-C10 -141°; C8-C9-C10-C11 -110° | 0.000
- 2: C7-C8-C9-C10 -135°; C8-C9-C10-C11 -130° | 0.000
- 3: C7-C8-C9-C10 1°; C8-C9-C10-C11 -90° | 0.031
- 4: C7-C8-C9-C10 1°; C8-C9-C10-C11 83° | 0.031
- 5: C7-C8-C9-C10 -87°; C8-C9-C10-C11 112° | 0.086

### N#Cc1cc2cccc(C(N)=O)c2[nH]1

- 1: C8-C9-C10-N11 -9°; C9-C10-N11-H19 -17°; hydrogen bond N14-H···O12 2.08 Å | 0.000
- 2: C8-C9-C10-N11 153°; C9-C10-N11-H19 -34° | 0.205

### N#Cc1cc2cccc(Cc3ccccc3)c2[nH]1

- 1: C8-C9-C10-C11 -130°; C9-C10-C11-C12 51° | 0.000
- 2: C8-C9-C10-C11 6°; C9-C10-C11-C12 -94° | 0.091
- 3: C8-C9-C10-C11 -54°; C9-C10-C11-C12 120° | 0.137

### N#Cc1cccc2cc(CO)[nH]c12

- 1: C8-C9-C10-O11 131°; C9-C10-O11-H20 -61° | 0.000
- 2: C8-C9-C10-O11 179°; C9-C10-O11-H20 179° | 0.054
- 3: C8-C9-C10-O11 17°; C9-C10-O11-H20 58° | 0.079